Computed conformers (isolated molecules, atoms numbered as in the SMILES, hydrogens last, ±0.4 kJ/mol):

N[C@@H]1CC[C@H](F)C1:

| conformer | shape | relative energy (kJ/mol) |
| --- | --- | --- |
| 1 | H8-N1-C2-C3 56° | 0.0 |
| 2 | H8-N1-C2-C3 60° | 0.3 |
| 3 | H8-N1-C2-C3 -66° | 1.7 |

COC(=O)[C@@H](C)COC(C)=O:

| conformer | shape | relative energy (kJ/mol) |
| --- | --- | --- |
| 1 | C1-O2-C3-O4 -1°; O2-C3-C5-C6 121°; C3-C5-C7-O8 59°; C5-C7-O8-C9 81°; C7-O8-C9-C10 -178° | 0.0 |
| 2 | C1-O2-C3-O4 1°; O2-C3-C5-C6 96°; C3-C5-C7-O8 64°; C5-C7-O8-C9 82°; C7-O8-C9-C10 -180° | 0.4 |
| 3 | C1-O2-C3-O4 -2°; O2-C3-C5-C6 180°; C3-C5-C7-O8 -58°; C5-C7-O8-C9 -179°; C7-O8-C9-C10 -180° | 2.4 |
| 4 | C1-O2-C3-O4 1°; O2-C3-C5-C6 79°; C3-C5-C7-O8 178°; C5-C7-O8-C9 -81°; C7-O8-C9-C10 -179° | 2.6 |
| 5 | C1-O2-C3-O4 1°; O2-C3-C5-C6 77°; C3-C5-C7-O8 174°; C5-C7-O8-C9 -180°; C7-O8-C9-C10 180° | 4.5 |